Bond dissociation enthalpies (computed, isolated molecules, 298.15 K, ±0.5 kcal/mol)

COCN(C)C(=O)CC(N)=O

| bond | radicals formed | bond dissociation enthalpy (kcal/mol) |
| --- | --- | --- |
| C-O | C[O] + [CH2]N(C)C(=O)CC(N)=O | 82.1 |
| C-C | COCN(C)[C]=O + [CH2]C(N)=O | 84.0 |
| C-O | [CH3] + CN(C[O])C(=O)CC(N)=O | 85.0 |
| C-C | [CH2]C(=O)N(C)COC + N[C]=O | 86.1 |
| C-N | [CH2]OC + C[N]C(=O)CC(N)=O | 91.8 |
| C-N | COC[N]C(=O)CC(N)=O + [CH3] | 92.2 |
| C-H | COCN(C)C(=O)[CH]C(N)=O + [H] | 94.4 |
| C-N | C[N]COC + NC(=O)C[C]=O | 94.6 |
| C-H | [CH2]N(COC)C(=O)CC(N)=O + [H] | 95.1 |
| C-H | CO[CH]N(C)C(=O)CC(N)=O + [H] | 95.7 |
| C-H | [CH2]OCN(C)C(=O)CC(N)=O + [H] | 98.0 |
| C-N | COCN(C)C(=O)C[C]=O + [NH2] | 102.0 |
| N-H | COCN(C)C(=O)CC([NH])=O + [H] | 114.9 |

COCN(C)C(=O)CC=O

| bond | radicals formed | bond dissociation enthalpy (kcal/mol) |
| --- | --- | --- |
| C-C | COCN(C)[C]=O + [CH2]C=O | 77.4 |
| C-C | [CH2]C(=O)N(C)COC + [CH]=O | 79.5 |
| C-O | C[O] + [CH2]N(C)C(=O)CC=O | 82.0 |
| C-O | [CH3] + CN(C[O])C(=O)CC=O | 85.0 |
| C-H | COCN(C)C(=O)C[C]=O + [H] | 89.8 |
| C-N | [CH2]OC + C[N]C(=O)CC=O | 91.5 |
| C-H | COCN(C)C(=O)[CH]C=O + [H] | 91.9 |
| C-N | COC[N]C(=O)CC=O + [CH3] | 92.0 |
| C-N | C[N]COC + O=[C]CC=O | 93.4 |
| C-H | [CH2]N(COC)C(=O)CC=O + [H] | 95.1 |
| C-H | CO[CH]N(C)C(=O)CC=O + [H] | 95.5 |
| C-H | [CH2]OCN(C)C(=O)CC=O + [H] | 98.1 |